**Geometry, computed (isolated molecules, Å, at the energy minimum)**

**C=CCC[C@](N)(O)CCO, C7H15NO2**

Rotational constants (GHz): 1.743, 0.778, 0.634

25
C=CCC[C@](N)(O)CCO C7H15NO2
H -1.242 -1.176 0.179
H -1.496 1.160 -0.725
H -1.043 0.599 1.656
H 1.704 -0.811 -0.559
H -2.168 2.336 0.395
H 2.628 1.246 -0.136
C -1.314 -2.987 -1.697
C -0.237 -2.620 -1.006
C 0.886 0.673 0.716
H 0.356 2.755 -0.715
N 1.773 1.683 0.185
O 1.524 0.115 1.872
H 0.712 -3.107 -1.205
H 0.357 0.061 -1.275
O -0.574 3.012 -0.641
H -1.266 -3.762 -2.448
H 0.105 -1.977 0.985
C -1.234 1.940 -0.002
H -0.183 2.118 1.864
C 0.711 -0.404 -0.354
C -0.225 -1.545 0.035
H -2.275 -2.518 -1.527
C -0.425 1.338 1.139
H 2.030 2.319 0.931
H 0.896 -0.447 2.333

**C=CCC[C@](N)(O)OC, C6H13NO2**

Rotational constants (GHz): 2.450, 1.135, 1.011

22
C=CCC[C@](N)(O)OC C6H13NO2
C 1.158 -0.658 -2.270
H -0.595 1.598 2.385
C -0.741 1.715 1.315
O 1.420 -0.210 0.500
H -1.668 -1.465 0.337
H 1.120 0.702 0.592
H -0.313 2.907 -0.368
H -1.689 0.916 -0.417
H -0.749 -1.009 1.771
H -2.539 0.624 1.097
H 1.491 -1.688 -2.375
H 0.075 -2.958 -0.141
H 1.294 -2.494 0.860
O 0.068 -0.562 -1.361
N 0.841 -2.311 -0.023
C -0.193 2.764 0.698
C -1.551 0.656 0.632
C 0.360 -0.950 -0.045
C -0.945 -0.747 0.729
H 0.784 -0.287 -3.219
H 0.378 3.502 1.242
H 1.995 -0.045 -1.939

**C=CCC[C@](N)(O)Oc1ccccc1, C11H15NO2**

Rotational constants (GHz): 1.091, 0.495, 0.410

29
C=CCC[C@](N)(O)Oc1ccccc1 C11H15NO2
O 0.940 -0.792 0.167
C -1.928 -0.288 -0.056
H -2.749 0.344 -0.401
O -0.028 -2.662 -0.556
H 1.912 -1.942 -1.861
H -1.675 -1.241 2.512
C -2.301 -1.847 1.868
H 1.978 3.362 -1.461
H 1.460 0.974 -1.840
C 1.853 3.232 0.675
H 1.672 2.768 2.766
H -1.582 -1.172 -2.004
H 1.114 0.382 2.372
H 0.623 -1.831 -2.854
C -2.507 -1.506 0.596
C -1.038 -0.576 -1.268
C 0.244 -1.346 -0.946
H -1.370 0.291 0.681
C 1.303 1.052 1.545
C 1.617 2.387 1.756
H -0.570 -2.631 0.241
C 1.227 0.547 0.248
C 1.481 1.378 -0.841
H -0.772 0.366 -1.743
C 1.784 2.719 -0.614
H 2.091 4.273 0.837
N 1.106 -1.372 -2.091
H -2.753 -2.729 2.297
H -3.133 -2.139 -0.026

**C=CCC[C@](N)(O)c1ccccc1, C11H15NO**

Rotational constants (GHz): 1.183, 0.497, 0.432

28
C=CCC[C@](N)(O)c1ccccc1 C11H15NO
H -2.137 0.634 0.639
C -1.647 -0.221 1.081
O -1.442 0.277 -1.650
C 0.864 0.248 -1.201
H 1.068 0.429 -2.259
C 2.112 2.316 -0.574
C -0.354 -2.393 2.231
H -1.465 -1.923 4.009
C 0.815 1.579 -0.458
H -0.107 -1.530 -2.866
H -2.275 -0.201 -1.605
H -1.042 -2.383 -1.823
H -2.609 0.017 2.982
C -0.744 -0.962 0.320
H 3.212 4.004 -1.194
H 0.152 -3.239 2.673
H 1.672 -0.373 -0.813
C -1.906 -0.567 2.404
C -1.263 -1.654 2.982
H 0.611 -2.621 0.324
H 1.396 4.047 -1.535
H 0.599 1.388 0.597
C 2.249 3.518 -1.131
C -0.424 -0.572 -1.115
H 0.003 2.191 -0.851
N -0.234 -1.776 -1.893
C -0.094 -2.048 0.910
H 2.990 1.814 -0.181

**C=CCC[C@](N)(O)c1ccncc1, C10H14N2O**

Rotational constants (GHz): 2.128, 0.420, 0.399

27
C=CCC[C@](N)(O)c1ccncc1 C10H14N2O
H -3.393 -0.171 0.231
C 2.471 -0.116 0.558
C 0.115 0.112 -0.329
H 2.599 -3.848 -0.080
H -0.279 1.944 -1.118
H -4.229 1.068 -1.681
C -3.429 1.462 -1.072
N 3.622 -2.225 0.652
O -0.652 -0.661 -1.249
H -3.028 2.431 -1.345
C 3.567 -0.908 0.870
C 1.396 -2.079 -0.252
H 0.031 0.728 1.717
H 1.062 1.237 -1.713
H 2.488 0.947 0.750
C 2.544 -2.782 0.098
H -0.991 -0.648 1.326
C 1.352 -0.710 -0.020
N 0.530 1.391 -0.865
H -2.267 1.390 1.892
C -0.664 0.333 0.977
H -1.542 2.275 0.572
H 0.558 -2.585 -0.706
C -1.865 1.280 0.882
H 4.447 -0.465 1.318
H -1.480 -0.195 -1.399
C -2.963 0.796 -0.014

**CC#C[C@](N)(O)CC#N, C6H8N2O**

Rotational constants (GHz): 1.857, 1.261, 0.890

17
CC#C[C@](N)(O)CC#N C6H8N2O
H 0.050 2.409 2.861
H 0.548 -1.909 0.876
C 1.816 -0.996 -1.184
O -0.307 -1.996 0.440
C -0.283 0.381 0.393
C -0.018 1.366 1.035
C 0.419 -0.908 -1.597
H -2.060 -1.787 -1.256
N -1.866 -0.868 -0.877
C 0.298 2.559 1.812
H -2.510 -0.712 -0.113
H 0.166 -1.794 -2.179
H -0.265 3.415 1.445
H 0.269 -0.024 -2.213
N 2.906 -1.076 -0.808
C -0.522 -0.848 -0.377
H 1.359 2.788 1.739